# Computed bond dissociation enthalpy by substituent (isolated molecules, 298.15 K, machine-learned potential, ±0.02 eV)

substituent	molecule	product	bond dissociation enthalpy (eV)
dihydroxyboryl	CC(=O)OC(CC1CCC1)B(O)O	[CH3] + O=[C]OC(CC1CCC1)B(O)O	4.045
tert-butyl	CC(=O)OC(CC1CCC1)C(C)(C)C	[CH3] + CC(C)(C)C(CC1CCC1)O[C]=O	4.049
cyclopropyl	CC(=O)OC(CC1CCC1)C1CC1	[CH3] + O=[C]OC(CC1CCC1)C1CC1	4.059
4-chlorophenyl	CC(=O)OC(CC1CCC1)c1ccc(Cl)cc1	[CH3] + O=[C]OC(CC1CCC1)c1ccc(Cl)cc1	4.064
H	CC(=O)OCCC1CCC1	[CH3] + O=[C]OCCC1CCC1	4.072
bromo	CC(=O)OC(Br)CC1CCC1	[CH3] + O=[C]OC(Br)CC1CCC1	4.126